## Calculated tautomers (gas phase, 298.15 K, ±0.4 to 1 kcal/mol)

tautomer A: tautomer B, ΔH (A to B) (kcal/mol), ΔG (A to B) (kcal/mol)
- ON=C(Cl)c1ns[nH]c1=S: ON=C(Cl)c1nsnc1S, -15.3, -14.9
- O=NC(Cl)c1ns[nH]c1=S: ON=C(Cl)c1nsnc1S, -31.5, -30.6
- O=NC(Cl)c1nsnc1S: ON=C(Cl)c1nsnc1S, -19.6, -19.0
- O=NC(Cl)=C1NSNC1=S: ON=C(Cl)c1nsnc1S, -48.7, -47.8
- O=C(NO)C1CNCO1: ON=C(O)C1CNCO1, 5.3, 5.1
- O=NC(O)C1CNCO1: ON=C(O)C1CNCO1, -21.3, -21.6
- ONC(O)=C1CNCO1: ON=C(O)C1CNCO1, -19.1, -18.7
- O=NC(O)c1ccc(B(O)O)cc1CC(Cl)C(S)c1cnn[nH]1: ON=C(O)c1ccc(B(O)O)cc1CC(Cl)C(S)c1cn[nH]n1, -31.9, -31.6
- O=NC(O)c1ccc(B(O)O)cc1CC(Cl)C(S)c1c[nH]nn1: ON=C(O)c1ccc(B(O)O)cc1CC(Cl)C(S)c1cn[nH]n1, -28.3, -28.3
- O=C(NO)c1ccc(B(O)O)cc1CC(Cl)C(S)c1cnn[nH]1: ON=C(O)c1ccc(B(O)O)cc1CC(Cl)C(S)c1cn[nH]n1, -5.9, -6.8
- O=C(NO)c1ccc(B(O)O)cc1CC(Cl)C(S)c1cn[nH]n1: ON=C(O)c1ccc(B(O)O)cc1CC(Cl)C(S)c1cn[nH]n1, 1.2, 1.2
- O=NC(c1csnn1)C(F)F: ON=C(c1csnn1)C(F)F, -18.2, -17.0
- O=NC(c1nnns1)C(COCn1ccnn1)C1CO1: ON=C(c1nnns1)C(COCn1ccnn1)C1CO1, -18.3, -18.5
- O=NC(=C1N=NNS1)C(COCn1ccnn1)C1CO1: ON=C(c1nnns1)C(COCn1ccnn1)C1CO1, -34.2, -33.6
- O=NC(=C1NN=NS1)C(COCn1ccnn1)C1CO1: ON=C(c1nnns1)C(COCn1ccnn1)C1CO1, -18.8, -18.9
- O=NCC(CCc1cc[nH]c1)c1nncs1: ON=CC(CCc1cc[nH]c1)c1nncs1, -15.4, -15.5
- O=NCC(Sc1nnco1)C(O)c1ccncc1: ON=CC(Sc1nnco1)C(O)c1ccncc1, -18.4, -18.1